## Electron affinities of radicals, calculated (gas phase, 298.15 K, ±2 kJ/mol)

| radical | anion | electron affinity (kJ/mol) |
| --- | --- | --- |
| COC(=O)[CH]C(C)P(C)(C)=O | COC(=O)[CH-]C(C)P(C)(C)=O | 205.2 |
| [CH2]C(=O)OCNC(=O)c1cccc(C(=O)OC)c1 | [CH2-]C(=O)OCNC(=O)c1cccc(C(=O)OC)c1 | 227.7 |
| [S]c1nc(Br)c[nH]1 | [S-]c1nc(Br)c[nH]1 | 257.7 |
| SC1=NC(Br)=C[N]1 | Sc1nc(Br)c[n-]1 | 274.6 |
| COC(=O)c1cccc(C(=O)[N]COC(C)=O)c1 | COC(=O)c1cccc(C(=O)[N-]COC(C)=O)c1 | 328.3 |